## Conformers of CN1COC[C@@]23CCC[C@H]2CS[C@@]13[Si](C)(C)C (computed, isolated molecules, atoms numbered as in the SMILES, hydrogens last, from a machine-learned potential, ±0.4 kJ/mol)

conformer: shape | energy above the lowest (kJ/mol)
1: S12-C13-Si14-C15 165°; C1 on N2 equatorial; C7 on C6 axial; C10 on C6 equatorial; S12 on C13 axial; Si14 on C13 equatorial | 0.0
2: S12-C13-Si14-C15 69°; C1 on N2 axial; C7 on C6 axial; C10 on C6 equatorial; S12 on C13 axial; Si14 on C13 equatorial | 4.9
3: S12-C13-Si14-C15 174° | 9.2